Vibrations, calculated (gas phase, harmonic):

CCO[C@H]1CC[C@H]2CCC[C@]21C(=O)[C@@]12CCCCS[C@H]1SCCC2, C20H32O2S2:

Harmonic vibrations (cm^-1): 28, 46, 50, 72, 79, 84, 102, 110, 125, 152, 155, 167, 203, 210, 213, 225, 248, 254, 270, 295, 299, 308, 315, 328, 359, 364, 391, 400, 422, 428, 460, 467, 498, 509, 550, 578, 591, 622, 668, 680, 694, 723, 739, 771, 781, 797, 815, 817, 825, 840, 854, 866, 873, 880, 901, 908, 919, 938, 942, 948, 967, 980, 989, 1004, 1022, 1034, 1044, 1054, 1060, 1079, 1080, 1084, 1099, 1110, 1112, 1122, 1126, 1155, 1160, 1169, 1176, 1183, 1192, 1194, 1216, 1228, 1234, 1235, 1237, 1250, 1271, 1278, 1292, 1299, 1305, 1310, 1315, 1323, 1327, 1329, 1333, 1340, 1342, 1346, 1365, 1374, 1382, 1383, 1383, 1393, 1396, 1403, 1417, 1445, 1464, 1468, 1479, 1481, 1488, 1491, 1493, 1494, 1496, 1501, 1502, 1506, 1508, 1523, 1534, 1717, 2971, 3014, 3017, 3023, 3025, 3027, 3032, 3035, 3036, 3037, 3039, 3044, 3047, 3049, 3054, 3060, 3065, 3072, 3088, 3092, 3096, 3097, 3099, 3100, 3103, 3107, 3115, 3126, 3127, 3132, 3150, 3153
Zero-point energy: 1301 kJ/mol
Entropy at 298.15 K (vibrations below 60 cm^-1 counted as 60): 663.3 J/(mol K)
Rotational constants (GHz): 0.267, 0.214, 0.169

CCO[C@H]1CC[C@H]2CCC[C@]21C(=O)[C@@]12CCCCS[C@@H]1SCCC2, C20H32O2S2:

Harmonic vibrations (cm^-1): 32, 52, 57, 76, 82, 93, 112, 127, 147, 164, 180, 189, 198, 213, 218, 235, 237, 254, 275, 285, 303, 320, 335, 345, 362, 375, 403, 407, 411, 442, 465, 480, 493, 523, 532, 544, 585, 642, 651, 664, 683, 713, 722, 738, 762, 800, 803, 833, 836, 843, 858, 872, 882, 885, 897, 905, 917, 939, 943, 948, 960, 977, 985, 1011, 1021, 1036, 1040, 1058, 1058, 1072, 1078, 1082, 1100, 1110, 1115, 1124, 1135, 1140, 1155, 1158, 1171, 1196, 1208, 1212, 1216, 1222, 1226, 1238, 1248, 1260, 1270, 1278, 1294, 1301, 1312, 1316, 1324, 1326, 1333, 1334, 1337, 1348, 1356, 1359, 1363, 1382, 1383, 1386, 1387, 1400, 1405, 1412, 1422, 1431, 1462, 1472, 1480, 1483, 1489, 1492, 1496, 1498, 1499, 1501, 1502, 1505, 1506, 1517, 1523, 1714, 3016, 3021, 3022, 3027, 3029, 3034, 3035, 3035, 3039, 3043, 3048, 3055, 3056, 3060, 3065, 3065, 3070, 3078, 3086, 3092, 3093, 3095, 3099, 3104, 3108, 3112, 3116, 3116, 3122, 3124, 3135, 3170
Zero-point energy: 1303 kJ/mol
Entropy at 298.15 K (vibrations below 60 cm^-1 counted as 60): 654.6 J/(mol K)
Rotational constants (GHz): 0.306, 0.190, 0.173

CCO[C@H]1CC[C@H]2CCC[C@@]21C(=O)[C@@]12CCCCS[C@H]1SCCC2, C20H32O2S2:

Harmonic vibrations (cm^-1): 28, 45, 63, 77, 84, 92, 112, 123, 128, 139, 164, 173, 198, 205, 212, 236, 240, 259, 268, 284, 290, 302, 317, 324, 340, 374, 390, 399, 416, 434, 455, 469, 481, 526, 549, 556, 590, 614, 646, 672, 682, 689, 746, 759, 766, 788, 803, 811, 825, 843, 862, 872, 875, 890, 895, 904, 918, 945, 953, 955, 972, 986, 995, 1006, 1021, 1028, 1031, 1052, 1067, 1072, 1087, 1094, 1114, 1118, 1123, 1133, 1139, 1158, 1169, 1179, 1182, 1190, 1192, 1211, 1217, 1219, 1225, 1239, 1258, 1261, 1269, 1274, 1284, 1297, 1302, 1308, 1310, 1319, 1321, 1325, 1330, 1336, 1338, 1342, 1365, 1372, 1382, 1387, 1389, 1394, 1399, 1407, 1431, 1441, 1463, 1479, 1480, 1485, 1486, 1488, 1492, 1494, 1496, 1503, 1507, 1508, 1510, 1521, 1533, 1719, 2958, 2970, 2987, 3016, 3022, 3028, 3031, 3034, 3043, 3046, 3046, 3053, 3055, 3055, 3062, 3063, 3066, 3066, 3068, 3074, 3082, 3096, 3100, 3105, 3114, 3117, 3122, 3127, 3129, 3146, 3149, 3161
Zero-point energy: 1301 kJ/mol
Entropy at 298.15 K (vibrations below 60 cm^-1 counted as 60): 661.2 J/(mol K)
Rotational constants (GHz): 0.275, 0.199, 0.170

NCCc1c(C(N)=O)cc(Br)nc1N, C8H11BrN4O:

Harmonic vibrations (cm^-1): 53, 58, 82, 118, 136, 151, 190, 218, 238, 265, 278, 284, 307, 337, 362, 424, 486, 502, 548, 571, 577, 599, 637, 660, 696, 718, 781, 805, 852, 865, 872, 916, 926, 978, 1076, 1078, 1101, 1110, 1173, 1202, 1216, 1240, 1290, 1324, 1358, 1376, 1384, 1418, 1451, 1485, 1494, 1519, 1598, 1613, 1630, 1660, 1670, 1754, 3047, 3050, 3100, 3112, 3224, 3477, 3494, 3580, 3604, 3647, 3744
Zero-point energy: 519 kJ/mol
Entropy at 298.15 K (vibrations below 60 cm^-1 counted as 60): 497.4 J/(mol K)
Rotational constants (GHz): 0.766, 0.312, 0.236

CC(=O)Nc1ncc2oc(C(=O)OC3CCCC3)nc2n1, C13H14N4O4:

Harmonic vibrations (cm^-1): 17, 23, 39, 48, 59, 60, 84, 111, 131, 181, 204, 217, 228, 244, 277, 318, 350, 389, 407, 422, 436, 451, 543, 564, 576, 599, 627, 640, 667, 704, 705, 747, 792, 803, 808, 818, 830, 859, 872, 879, 908, 920, 929, 951, 962, 971, 983, 1020, 1030, 1050, 1060, 1065, 1118, 1178, 1196, 1202, 1222, 1233, 1240, 1263, 1269, 1308, 1314, 1319, 1344, 1349, 1352, 1364, 1373, 1405, 1415, 1429, 1459, 1483, 1486, 1488, 1500, 1500, 1519, 1530, 1591, 1644, 1652, 1766, 1794, 3048, 3054, 3058, 3071, 3076, 3109, 3117, 3120, 3124, 3132, 3148, 3179, 3200, 3604
Zero-point energy: 717 kJ/mol
Entropy at 298.15 K (vibrations below 60 cm^-1 counted as 60): 587.4 J/(mol K)
Rotational constants (GHz): 0.683, 0.125, 0.109

CC(C)(C)c1nc(N)c[nH]1, C7H13N3:

Harmonic vibrations (cm^-1): 29, 119, 177, 189, 236, 283, 284, 302, 318, 324, 347, 392, 419, 506, 520, 580, 637, 672, 712, 750, 785, 850, 949, 958, 967, 1000, 1022, 1052, 1056, 1105, 1109, 1216, 1249, 1266, 1299, 1336, 1397, 1398, 1421, 1429, 1484, 1484, 1495, 1499, 1506, 1513, 1526, 1569, 1629, 1657, 3024, 3030, 3033, 3096, 3104, 3106, 3112, 3129, 3133, 3285, 3553, 3653, 3686
Zero-point energy: 526 kJ/mol
Entropy at 298.15 K (vibrations below 60 cm^-1 counted as 60): 413.7 J/(mol K)
Rotational constants (GHz): 2.698, 0.886, 0.781